Enthalpies of homolysis of C=CCN1CC1c1ccncc1 (computed, gas phase, 298.15 K, from a machine-learned potential, ±2 kJ/mol)

bond  radicals formed               enthalpy of homolysis (kJ/mol)
C-N   [CH2]C=C + c1cc(C2C[N]2)ccn1  278.8
C-H   C=C[CH]N1CC1c1ccncc1 + [H]    341.6
C-C   [CH]=C + [CH2]N1CC1c1ccncc1   406.4
C-H   C=CCN1C[C]1c1ccncc1 + [H]     407.2
C-H   C=CCN1[CH]C1c1ccncc1 + [H]    441.0
C-H   C=CCN1CC1c1c[c]ncc1 + [H]     448.6
C-H   C=[C]CN1CC1c1ccncc1 + [H]     456.3
C-C   C=CCN1[CH]C1 + [c]1ccncc1     463.4
C-H   [CH]=CCN1CC1c1ccncc1 + [H]    466.6
C-H   C=CCN1CC1c1[c]cncc1 + [H]     474.1